**Calculated proton affinities of O=C(NCBr)OCF (gas phase, 298.15 K, ±1.9 kJ/mol)**

| ion formed | atom | proton affinity (kJ/mol) |
| --- | --- | --- |
| [OH+]=C(NCBr)OCF | O | 810.3 |
| O=C(NCBr)[OH+]CF | O | 706.1 |